Bond dissociation enthalpies (calculated, gas phase, 298.15 K, some bonds left out, machine-learned potential, ±0.5 kcal/mol)

NCC(C=O)COC(F)(F)F

bond  radicals formed                bond dissociation enthalpy (kcal/mol)
C-C   [CH2]N + O=C[CH]COC(F)(F)F     75.2
C-C   NC[CH]C=O + [CH2]OC(F)(F)F     81.5
C-C   NC[CH]COC(F)(F)F + [CH]=O      83.4
C-N   [NH2] + [CH2]C(C=O)COC(F)(F)F  87.0
C-H   NCC([C]=O)COC(F)(F)F + [H]     90.2
C-H   NC[C](C=O)COC(F)(F)F + [H]     90.7
C-H   N[CH]C(C=O)COC(F)(F)F + [H]    92.0
C-O   [CH2]C(C=O)CN + [O]C(F)(F)F    98.1
C-H   NCC([CH]OC(F)(F)F)C=O + [H]    98.4
N-H   [NH]CC(C=O)COC(F)(F)F + [H]    100.2
C-O   NCC(C=O)C[O] + F[C](F)F        104.3
C-F   NCC(C=O)CO[C](F)F + [F]        128.3

C=CC(O)C(=O)OC

bond  radicals formed           bond dissociation enthalpy (kcal/mol)
C-H   C=C[C](O)C(=O)OC + [H]    72.7
C-C   C=C[CH]O + CO[C]=O        74.6
C-O   C=C[CH]C(=O)OC + [OH]     77.2
C-C   [CH]=C + COC(=O)[CH]O     85.8
C-O   C=CC(O)C([O])=O + [CH3]   90.9
C-H   [CH2]OC(=O)C(O)C=C + [H]  100.1
C-H   C=[C]C(O)C(=O)OC + [H]    110.5
O-H   C=CC([O])C(=O)OC + [H]    111.1
C-H   [CH]=CC(O)C(=O)OC + [H]   112.0

C[Si](C)(C)c1cccc([SiH3])c1

bond  radicals formed                        bond dissociation enthalpy (kcal/mol)
Si-H  C[Si](C)(C)c1cccc([SiH2])c1 + [H]      90.1
C-Si  [CH3] + C[Si](C)c1cccc([SiH3])c1       91.4
C-Si  C[Si](C)(C)c1c[c]ccc1 + [SiH3]         97.4
C-H   [CH2][Si](C)(C)c1cccc([SiH3])c1 + [H]  101.4
C-Si  C[Si](C)C + [SiH3]c1c[c]ccc1           102.9
C-H   C[Si](C)(C)c1[c]c([SiH3])ccc1 + [H]    109.4
C-H   C[Si](C)(C)c1[c]ccc([SiH3])c1 + [H]    110.5
C-H   C[Si](C)(C)c1cc[c]c([SiH3])c1 + [H]    111.0
C-H   C[Si](C)(C)c1c[c]cc([SiH3])c1 + [H]    111.9

CN(C)C(N)C(=O)NCCO

bond  radicals formed                bond dissociation enthalpy (kcal/mol)
C-N   C[N]C + N[CH]C(=O)NCCO         70.1
C-N   CN(C)[CH]C(=O)NCCO + [NH2]     78.3
C-N   [CH3] + C[N]C(N)C(=O)NCCO      80.0
C-C   [CH2]NC(=O)C(N)N(C)C + [CH2]O  81.0
C-H   CN(C)[C](N)C(=O)NCCO + [H]     81.8
C-C   CN(C)[CH]N + O=[C]NCCO         83.4
C-H   CN(C)C(N)C(=O)N[CH]CO + [H]    92.4
C-H   CN(C)C(N)C(=O)NC[CH]O + [H]    93.5
C-H   [CH2]N(C)C(N)C(=O)NCCO + [H]   95.1
C-O   [CH2]CNC(=O)C(N)N(C)C + [OH]   95.9
C-N   CN(C)C(N)[C]=O + [NH]CCO       99.8
C-N   CN(C)C(N)C([NH])=O + [CH2]CO   100.4
N-H   CN(C)C([NH])C(=O)NCCO + [H]    101.1
O-H   CN(C)C(N)C(=O)NCC[O] + [H]     105.6
N-H   CN(C)C(N)C(=O)[N]CCO + [H]     109.1